**Enthalpies of isomers (computed, gas phase, 298.15 K)**

C11H22F2N6O2SSi (±0.014 eV)

| isomer | relative enthalpy (eV) |
| --- | --- |
| C[C@]1(N(c2nnn[nH]2)[Si](C)(C)C)C[C@@H](N)[C@]1(C(F)F)S(C)(=O)=O | 0.114 |
| C[C@]1(N(c2nnn[nH]2)[Si](C)(C)C)C[C@H](N)[C@@]1(C(F)F)S(C)(=O)=O | 0.095 |
| C[C@]1(N(c2nnn[nH]2)[Si](C)(C)C)C[C@H](N)[C@]1(C(F)F)S(C)(=O)=O | 0.165 |
| C[C@]1(N(c2nnn[nH]2)[Si](C)(C)C)C[C@@H](N)[C@@]1(C(F)F)S(C)(=O)=O | 0.000 |

C3H8ClNO (±0.013 eV)

| isomer | relative enthalpy (eV) |
| --- | --- |
| CO[C@H](N)CCl | 0.799 |
| CN(C)[C@H](O)Cl | 0.630 |
| C[C@](N)(O)CCl | 0.057 |
| N[C@H](O)CCCl | 0.287 |
| N[C@H](Cl)CCO | 0.315 |
| NC[C@H](O)CCl | 0.462 |
| NC[C@H](Cl)CO | 0.518 |
| CC[C@](N)(O)Cl | 0.000 |

C10H9NO3S (±0.03 eV)

| isomer | relative enthalpy (eV) |
| --- | --- |
| C[S@](=O)C#CCc1ccc([N+](=O)[O-])cc1 | 1.838 |
| CSC(=C=O)Cc1ccc([N+](=O)[O-])cc1 | 0.000 |

C15H18N4O3S2 (±0.015 eV)

| isomer | relative enthalpy (eV) |
| --- | --- |
| CS(=O)(=O)[C@]1(C#Cc2ccnnn2)SC[C@H]2CO[C@]23CCCN[C@@H]31 | 0.000 |
| CS(=O)(=O)[C@]1(C#Cc2ccnnn2)SC[C@@H]2CO[C@]23CCCN[C@@H]31 | 0.722 |
| CS(=O)(=O)[C@]1(C#Cc2ccnnn2)SC[C@@H]2CO[C@]23CCCN[C@H]31 | 1.269 |
| CS(=O)(=O)[C@]1(C#Cc2ccnnn2)SC[C@H]2CO[C@@]23CCCN[C@H]31 | 0.675 |

C13H16ClNO2 (±0.03 eV)

| isomer | relative enthalpy (eV) |
| --- | --- |
| CO/C(Cc1ccc(Cl)cc1)=N/CCC(C)=O | 0.000 |
| O=[N+]([O-])c1ccc([C@H](Cl)CCC2CCC2)cc1 | 2.815 |
| O=[N+]([O-])c1ccc([C@@H]2CC[C@@H](CCl)CC2)cc1 | 1.705 |
| C#CONCc1ccc(Cl)cc1[C@H](O)C(C)C | 3.580 |
| O=[N+]([O-])[C@H]1C[C@H](Cl)CC[C@@H]1Cc1ccccc1 | 1.524 |

C8H9N (±0.008 eV)

| isomer | relative enthalpy (eV) |
| --- | --- |
| C#CCC/N=C\C#CC | 0.000 |
| C#CCC/N=C/C#CC | 0.001 |

C13H15NO (±0.011 eV)

| isomer | relative enthalpy (eV) |
| --- | --- |
| C=CC/N=C\C=C/c1ccc(OC)cc1 | 0.265 |
| C=CC/N=C/C=C/c1ccc(OC)cc1 | 0.000 |
| C=CC/N=C\C=C\c1ccc(OC)cc1 | 0.134 |
| C=CC/N=C/C=C\c1ccc(OC)cc1 | 0.136 |

C16H14O2 (±0.012 eV)

| isomer | relative enthalpy (eV) |
| --- | --- |
| O=C1O[C@H](c2ccccc2)C[C@H]1c1ccccc1 | 0.001 |
| O=C1O[C@H](c2ccccc2)C[C@@H]1c1ccccc1 | 0.000 |